**Enthalpies of homolysis of C[Si](C)(C)C(NC(F)F)C(=O)O (calculated, isolated molecules, 298.15 K, some bonds left out, ±0.5 kcal/mol)**

bond	radicals formed	enthalpy of homolysis (kcal/mol)
C-F	C[Si](C)(C)C(N[CH]F)C(=O)O + fluorine atom, [F]	121.3
C-O	C[Si](C)(C)C([C]=O)NC(F)F + hydroxyl radical, [OH]	109.2
C-H	[CH2][Si](C)(C)C(NC(F)F)C(=O)O + hydrogen atom, [H]	101.5
C-H	C[Si](C)(C)C(N[C](F)F)C(=O)O + hydrogen atom, [H]	100.8
N-H	C[Si](C)(C)C([N]C(F)F)C(=O)O + hydrogen atom, [H]	97.6
C-Si	methyl radical, [CH3] + C[Si](C)C(NC(F)F)C(=O)O	94.0
C-N	C[Si](C)(C)C([NH])C(=O)O + F[CH]F	91.0
C-H	C[Si](C)(C)[C](NC(F)F)C(=O)O + hydrogen atom, [H]	84.8
C-C	C[Si](C)(C)[CH]NC(F)F + O=[C]O	84.4
C-N	C[Si](C)(C)[CH]C(=O)O + [NH]C(F)F	83.2
C-Si	C[Si](C)C + O=C(O)[CH]NC(F)F	75.4